Vibrations (calculated, gas phase, harmonic):

OCC[C@]12NC[C@H](Oc3nnc(O)o3)[C@H]1[C@H](B(O)O)S2, C9H14BN3O6S

Harmonic vibrations (cm^-1): 28, 38, 40, 48, 92, 97, 127, 144, 170, 190, 215, 225, 232, 253, 277, 323, 344, 350, 358, 381, 412, 417, 428, 500, 512, 538, 556, 565, 599, 649, 683, 689, 727, 742, 749, 761, 788, 801, 820, 846, 855, 906, 935, 951, 969, 986, 998, 1032, 1035, 1058, 1073, 1080, 1087, 1091, 1124, 1128, 1141, 1149, 1170, 1217, 1220, 1245, 1251, 1268, 1284, 1318, 1327, 1340, 1347, 1363, 1393, 1397, 1414, 1452, 1459, 1465, 1473, 1488, 1519, 1519, 1628, 1728, 3020, 3041, 3063, 3067, 3076, 3093, 3108, 3123, 3140, 3495, 3633, 3815, 3846, 3853
Zero-point energy: 688 kJ/mol
Entropy at 298.15 K (vibrations below 60 cm^-1 counted as 60): 578.9 J/(mol K)
Rotational constants (GHz): 0.458, 0.209, 0.193

OCC[C@]12NC[C@H](Oc3nnc(O)o3)[C@H]1[C@@H](B(O)O)S2, C9H14BN3O6S

Harmonic vibrations (cm^-1): 20, 32, 47, 52, 64, 70, 107, 122, 138, 160, 183, 211, 223, 270, 278, 280, 315, 356, 363, 372, 399, 415, 422, 431, 434, 516, 532, 548, 614, 625, 680, 682, 689, 704, 732, 750, 766, 785, 798, 816, 843, 907, 937, 960, 966, 974, 984, 1013, 1036, 1037, 1060, 1070, 1081, 1090, 1103, 1110, 1117, 1138, 1142, 1213, 1220, 1245, 1261, 1272, 1312, 1316, 1324, 1340, 1350, 1368, 1397, 1401, 1404, 1426, 1430, 1458, 1486, 1489, 1519, 1520, 1627, 1728, 3017, 3028, 3070, 3081, 3082, 3094, 3121, 3144, 3163, 3496, 3815, 3845, 3868, 3872
Zero-point energy: 684 kJ/mol
Entropy at 298.15 K (vibrations below 60 cm^-1 counted as 60): 598.7 J/(mol K)
Rotational constants (GHz): 0.378, 0.211, 0.157

FC(F)(F)[C@H]1CCc2nc3c(nc21)CN3, C9H8F3N3

Harmonic vibrations (cm^-1): 54, 71, 88, 175, 180, 235, 286, 289, 317, 342, 391, 422, 476, 515, 541, 553, 601, 624, 652, 688, 716, 761, 790, 837, 842, 872, 904, 936, 950, 1012, 1039, 1057, 1099, 1120, 1139, 1172, 1185, 1196, 1222, 1228, 1244, 1277, 1302, 1304, 1331, 1346, 1375, 1401, 1427, 1474, 1488, 1491, 1508, 1620, 1658, 3058, 3078, 3084, 3096, 3112, 3135, 3152, 3577
Zero-point energy: 443 kJ/mol
Entropy at 298.15 K (vibrations below 60 cm^-1 counted as 60): 445.7 J/(mol K)
Rotational constants (GHz): 1.308, 0.425, 0.358